Calculated bond strengths (gas phase, 298.15 K, machine-learned potential, ±0.02 eV)

**CC(=O)c1ncno1**

{"bond": "C-H", "radicals_formed": "CC(=O)c1n[c]no1 + hydrogen atom ([H])", "bond_dissociation_enthalpy_ev": 5.183}
{"bond": "C-C", "radicals_formed": "acetyl radical (C[C]=O) + [c]1ncno1", "bond_dissociation_enthalpy_ev": 4.384}
{"bond": "C-H", "radicals_formed": "[CH2]C(=O)c1ncno1 + hydrogen atom ([H])", "bond_dissociation_enthalpy_ev": 4.141}
{"bond": "C-C", "radicals_formed": "methyl radical ([CH3]) + O=[C]c1ncno1", "bond_dissociation_enthalpy_ev": 3.912}

**CC(=O)c1nnn[nH]1**

{"bond": "N-H", "radicals_formed": "CC(=O)C1=NN=N[N]1 + hydrogen atom ([H])", "bond_dissociation_enthalpy_ev": 5.016}
{"bond": "C-C", "radicals_formed": "acetyl radical (C[C]=O) + [c]1nnn[nH]1", "bond_dissociation_enthalpy_ev": 4.638}
{"bond": "C-H", "radicals_formed": "[CH2]C(=O)c1nnn[nH]1 + hydrogen atom ([H])", "bond_dissociation_enthalpy_ev": 4.143}
{"bond": "C-C", "radicals_formed": "methyl radical ([CH3]) + O=[C]c1nnn[nH]1", "bond_dissociation_enthalpy_ev": 4.005}